A relaxed molecule: computed positions (Å); atoms in the order of the SMILES, hydrogens last

**C=C(C)COCC(C)C**

C1: at (2.773, 1.490, -0.520)
C2: at (2.142, 0.719, 0.366)
C3: at (1.636, 1.227, 1.681)
C4: at (1.906, -0.743, 0.094)
O5: at (0.555, -1.122, 0.278)
C6: at (-0.300, -0.574, -0.707)
C7: at (-1.728, -0.977, -0.406)
C8: at (-2.639, -0.490, -1.526)
C9: at (-2.176, -0.429, 0.942)
H10: at (2.977, 2.533, -0.316)
H11: at (3.107, 1.093, -1.469)
H12: at (2.077, 0.662, 2.505)
H13: at (0.557, 1.092, 1.751)
H14: at (1.872, 2.281, 1.814)
H15: at (2.239, -0.994, -0.919)
H16: at (2.472, -1.346, 0.804)
H17: at (0.002, -0.938, -1.698)
H18: at (-0.218, 0.521, -0.719)
H19: at (-1.760, -2.069, -0.371)
H20: at (-2.340, -0.898, -2.491)
H21: at (-3.671, -0.783, -1.340)
H22: at (-2.611, 0.599, -1.596)
H23: at (-2.138, 0.663, 0.937)
H24: at (-3.201, -0.725, 1.160)
H25: at (-1.533, -0.789, 1.744)